**Calculated geometry and vibrations (isolated molecules, Å, at the energy minimum)**

**COCCC(=O)C(=O)CC=O, C7H10O4**

21
COCCC(=O)C(=O)CC=O C7H10O4
H 2.80 1.55 0.20
H -2.07 -1.68 -1.57
C -1.03 -1.69 -1.24
O 0.83 0.92 0.04
H 2.56 -0.22 0.21
H 1.03 1.76 1.92
O -0.59 -1.87 1.12
H -0.61 -2.68 -1.29
H -0.69 0.26 -2.26
C -0.26 -0.75 -2.14
C -1.61 0.18 0.46
C 0.55 0.91 1.43
H 2.34 0.69 -1.30
H -1.29 0.62 2.52
H -1.33 2.02 1.43
O -2.54 0.55 -0.21
C -1.01 -1.21 0.19
C 2.21 0.73 -0.22
H 0.92 -0.01 1.88
C -0.97 1.00 1.55
O 0.75 -1.07 -2.71

Harmonic vibrations (cm^-1): 42, 66, 74, 92, 113, 122, 185, 200, 240, 245, 324, 343, 412, 463, 523, 544, 590, 680, 710, 836, 858, 952, 995, 1028, 1040, 1067, 1139, 1159, 1186, 1194, 1209, 1253, 1268, 1273, 1322, 1349, 1420, 1424, 1444, 1460, 1483, 1501, 1511, 1534, 1756, 1769, 1784, 2987, 3008, 3020, 3053, 3062, 3070, 3073, 3134, 3156, 3156
Zero-point energy: 436 kJ/mol
Entropy at 298.15 K (vibrations below 60 cm^-1 counted as 60): 458.4 J/(mol K)
Rotational constants (GHz): 1.235, 1.083, 0.783

**CS(=O)(=O)c1cccc2ccc([N+](=O)[O-])cc12, C11H9NO4S**

26
CS(=O)(=O)c1cccc2ccc([N+](=O)[O-])cc12 C11H9NO4S
O 2.18 0.35 3.11
C -1.96 0.52 2.28
C -2.50 0.48 1.02
C 0.55 0.18 -1.13
C -0.25 0.28 0.03
H 1.63 0.18 -1.07
C 2.36 -1.52 1.32
H 1.79 -2.15 1.99
H 2.13 -1.72 0.28
O 0.24 0.06 -4.64
H 3.43 -1.63 1.50
H -3.31 0.37 -1.52
C 0.27 0.31 1.36
C -1.67 0.35 -0.12
H -3.57 0.54 0.88
C -2.23 0.31 -1.42
H -0.12 0.45 3.43
C -0.05 0.14 -2.36
N 0.80 0.03 -3.55
O 2.00 -0.10 -3.38
S 2.01 0.17 1.70
H -1.86 0.17 -3.53
C -1.45 0.20 -2.54
H -2.59 0.62 3.14
O 2.73 1.00 0.77
C -0.56 0.43 2.45

Harmonic vibrations (cm^-1): 40, 56, 72, 108, 115, 191, 195, 213, 234, 286, 291, 310, 344, 363, 415, 453, 477, 502, 532, 543, 552, 564, 631, 636, 682, 749, 767, 779, 808, 810, 846, 862, 909, 947, 957, 974, 978, 991, 1006, 1015, 1079, 1119, 1159, 1168, 1187, 1222, 1236, 1281, 1354, 1362, 1379, 1382, 1393, 1410, 1458, 1462, 1475, 1478, 1544, 1592, 1628, 1641, 1674, 3059, 3164, 3176, 3185, 3191, 3206, 3217, 3240, 3241
Zero-point energy: 494 kJ/mol
Entropy at 298.15 K (vibrations below 60 cm^-1 counted as 60): 498.7 J/(mol K)
Rotational constants (GHz): 0.657, 0.348, 0.240

**CP(C)c1snnc1N[C@@H]1CCC[C@@H]2CCC[C@@H]2CN1, C14H25N4PS**

45
CP(C)c1snnc1N[C@@H]1CCC[C@@H]2CCC[C@@H]2CN1 C14H25N4PS
H 2.00 5.41 -2.76
H -2.11 0.33 3.42
C -1.18 -1.47 2.68
H -2.79 -0.23 1.91
N 0.29 -0.59 0.29
H 4.64 2.69 -1.83
C -0.85 -3.85 1.77
H -1.44 -1.83 3.68
H -1.83 -5.48 0.69
C -0.55 0.61 0.32
H 0.22 -3.63 1.80
C -0.29 -1.75 -0.40
H 0.44 -2.56 -0.33
H 0.92 5.47 -1.34
H 1.16 -0.36 -0.16
H -1.43 0.46 -0.32
C -1.62 -2.22 0.18
H 2.55 6.15 -1.24
H -1.53 1.89 1.71
H -1.08 -4.41 2.67
C 4.19 3.67 -1.96
N 0.14 1.78 -0.20
H 0.79 2.21 0.45
H -2.68 -2.77 1.92
C -1.96 -3.60 -0.41
N 0.43 1.13 -3.62
C -1.21 -4.62 0.48
H -2.40 -1.50 -0.07
H -0.46 -1.55 -1.47
C 1.60 2.59 -2.01
H 4.86 4.41 -1.54
P 2.60 3.74 -1.05
H -0.07 1.10 2.32
H 4.07 3.87 -3.02
C 0.59 1.79 -1.50
H -0.31 -4.99 -0.02
H -3.03 -3.77 -0.35
H -1.68 -3.67 -1.46
H -0.10 -1.36 2.64
C -0.98 0.94 1.74
C 1.96 5.35 -1.67
C -1.84 -0.10 2.45
N -0.03 0.99 -2.42
C -1.63 -2.54 1.69
S 1.65 2.26 -3.68

Harmonic vibrations (cm^-1): 13, 24, 38, 44, 76, 96, 107, 116, 149, 166, 191, 198, 207, 209, 229, 237, 266, 279, 298, 318, 340, 358, 382, 402, 425, 436, 490, 538, 545, 570, 574, 582, 639, 674, 690, 716, 729, 729, 737, 765, 802, 830, 839, 845, 857, 877, 892, 906, 913, 930, 970, 971, 977, 999, 1002, 1024, 1042, 1058, 1065, 1068, 1096, 1110, 1129, 1142, 1162, 1186, 1200, 1215, 1228, 1244, 1251, 1263, 1284, 1291, 1298, 1306, 1313, 1319, 1329, 1334, 1338, 1348, 1370, 1377, 1385, 1389, 1392, 1407, 1414, 1421, 1456, 1464, 1467, 1476, 1477, 1479, 1489, 1494, 1497, 1499, 1506, 1511, 1524, 1578, 2976, 2979, 3008, 3019, 3029, 3029, 3032, 3036, 3040, 3045, 3050, 3062, 3065, 3068, 3072, 3083, 3092, 3098, 3112, 3118, 3120, 3132, 3134, 3542, 3558
Zero-point energy: 1019 kJ/mol
Entropy at 298.15 K (vibrations below 60 cm^-1 counted as 60): 620.4 J/(mol K)
Rotational constants (GHz): 0.599, 0.137, 0.122

**N/C=N\O, CH4N2O**

8
N/C=N\O CH4N2O
N -0.31 -0.80 -0.86
H -0.35 1.69 1.13
C -0.59 0.34 -0.36
H -1.45 0.85 -0.78
O 0.84 -1.32 -0.21
H 0.79 0.43 1.11
H 0.93 -2.18 -0.62
N 0.14 1.00 0.60

Harmonic vibrations (cm^-1): 322, 340, 399, 493, 610, 720, 910, 921, 1080, 1275, 1330, 1390, 1629, 1742, 3220, 3598, 3721, 3869
Zero-point energy: 165 kJ/mol
Entropy at 298.15 K (vibrations below 60 cm^-1 counted as 60): 280.9 J/(mol K)
Rotational constants (GHz): 19.113, 7.082, 5.184